# Electron affinities of radicals, calculated (isolated molecules, 298.15 K, ±3 kJ/mol)

| radical | anion | electron affinity (kJ/mol) |
| --- | --- | --- |
| [CH2]C(=O)c1cccc(C(C)(C)C)c1S(C)(=O)=O | [CH2-]C(=O)c1cccc(C(C)(C)C)c1S(C)(=O)=O | 235 |
| [CH2]S(=O)(=O)c1c(C(C)=O)cccc1C(C)(C)C | [CH2-]S(=O)(=O)c1c(C(C)=O)cccc1C(C)(C)C | 247 |
| [CH2]C(=O)c1cccc(C(C)C)c1C(C)=O | [CH2-]C(=O)c1cccc(C(C)C)c1C(C)=O | 240 |
| [CH2]C(=O)c1c(C(C)=O)cccc1C(C)C | [CH2-]C(=O)c1c(C(C)=O)cccc1C(C)C | 239 |